**Proton affinities, calculated (isolated molecules, 298.15 K, from a machine-learned potential, ±0.6 kcal/mol)**

CC(C)N(O)c1cc(Br)c[nH]1

ion formed	atom	proton affinity (kcal/mol)
CC(C)[NH+](O)c1cc(Br)c[nH]1	N	213.3

CC(C)N1CC2CCCSC2CC1B(O)O

ion formed	atom	proton affinity (kcal/mol)
CC(C)[NH+]1CC2CCCSC2CC1B(O)O	N	230.3
CC(C)N1CC2CCC[SH+]C2CC1B(O)O	S	208.4